Computed tautomeric equilibria (isolated molecules, 298.15 K, ±2 kJ/mol)

tautomer A,tautomer B,ΔH (A to B) (kJ/mol),ΔG (A to B) (kJ/mol),B at equilibrium (%)
CCCOC(=O)C(N)C(N)=O,CCCOC(O)=C(N)C(=N)O,121,120,<1
CCCOC(=O)C(N)C(N)=O,CCCOC(=O)C(=N)C(N)O,91,91,<1
CCCOC(=O)C(N)C(N)=O,CCCOC(=O)C(N)=C(N)O,23,24,<1
CCCOC(=O)C(N)C(N)=O,CCCOC(=O)C(N)C(=N)O,54,53,<1
CCCOC(=O)C(N)NC(C)=O,CCCOC(O)=C(N)NC(C)=O,83,87,<1
CCCOC(=O)C(N)NC(C)=O,CCCOC(O)C(=N)NC(C)=O,57,59,<1
CCCOC(=O)C(N)NC(C)=O,CCCOC(O)=C(N)N=C(C)O,122,125,<1
CCCOC(=O)C(N)NC(C)=O,C=C(O)NC(N)=C(O)OCCC,201,201,<1
c1noc2c1CCCN2,C1=C2CCCN=C2ON1,71,70,<1
c1noc2c1CCCN2,C1=NOC2=NCCCC12,56,54,<1
O=C(CBr)OCCO,OCCOC(O)=CBr,106,108,<1